## Binding of pairs of molecules, calculated (gas phase, best geometry found, against the relaxed molecules far apart, ±0.1 kcal/mol)

pair: interaction energy (kcal/mol); closest contact
NC(Cl)Cl with N: -6.9; H···N 2.08 Å
NC(N)=[NH2+] with O: -17.3; H···O 2.00 Å
CN(C)C with NO: -9.3; N···H 1.83 Å